Computed reaction energies (isolated molecules, 298.15 K, machine-learned potential, ±2 kJ/mol)

| reaction | type | heat of reaction (kJ/mol) | Gibbs energy of reaction (kJ/mol) |
| --- | --- | --- | --- |
| CC(=O)CC1=NOCC1 + NO (hydroxylamine) -> CC(CC1=NOCC1)=NO + O (water) | oxime formation | -47 | -39 |
| CC(=O)CC1=NOCC1 + [H][H] (hydrogen) -> CC(O)CC1=NOCC1 | hydrogenation of the C=O bond | -68 | -28 |
| CCC=CC(=O)CCl + ClCl (chlorine) -> O=C(C=CCCCl)CCl + Cl (hydrogen chloride) | chlorination of a saturated carbon | -116 | -114 |
| CCC=CC(=O)CCl + O (water) -> CCCC(O)C(=O)CCl | addition of water to the C=C bond | -32 | 17 |